Computed conformers (isolated molecules, atoms numbered as in the SMILES, hydrogens last, from a machine-learned potential, ±0.004 eV):

**NC(=O)c1csc(C(N)=O)n1**

{"conformer": "1", "shape": "H12-N1-C2-O3 -180°; N1-C2-C4-C5 -180°; S6-C7-C8-N9 -180°; C7-C8-N9-H15 180°", "energy_above_the_lowest_ev": 0.000}
{"conformer": "2", "shape": "H12-N1-C2-O3 157°; N1-C2-C4-C5 -25°; S6-C7-C8-N9 -178°; C7-C8-N9-H15 2°", "energy_above_the_lowest_ev": 0.236}
{"conformer": "3", "shape": "H12-N1-C2-O3 1°; N1-C2-C4-C5 -180°; S6-C7-C8-N9 1°; C7-C8-N9-H15 180°", "energy_above_the_lowest_ev": 0.282}

**NC(=O)c1csc(C2CC2)n1**

{"conformer": "1", "shape": "H12-N1-C2-O3 -179°; N1-C2-C4-C5 180°; S6-C7-C8-C9 -146°", "energy_above_the_lowest_ev": 0.000}
{"conformer": "2", "shape": "H12-N1-C2-O3 -10°; N1-C2-C4-C5 26°; S6-C7-C8-C9 146°", "energy_above_the_lowest_ev": 0.285}